Reaction enthalpies from bond strengths, calculated (isolated molecules, 298.15 K, bond dissociation enthalpies in kcal/mol, from a machine-learned potential, ±0.5 kcal/mol)

O=C(S)CC(=O)C1CO1 + water (O) → hydroxyoxirane (OC1CO1) + O=CCC(=O)S; broken C-C in O=C(S)CC(=O)C1CO1 90.1, O-H in water (O) 118.6; formed C-O in hydroxyoxirane (OC1CO1) 105.5, C-H in O=CCC(=O)S 90.1; ΔH 208.7 - 195.6 = 13.1 kcal/mol

O=CCC(=O)CCl + hydrogen bromide (Br) → O=CCC(=O)Br + chloromethane (CCl); broken C-C in O=CCC(=O)CCl 81.0, Br-H in hydrogen bromide (Br) 87.2; formed C-Br in O=CCC(=O)Br 68.2, C-H in chloromethane (CCl) 99.1; ΔH 168.2 - 167.3 = 0.9 kcal/mol